Distorted molecules: computed positions (Å), relaxed positions (Å), forces (eV/Å, ±0.009) and work on the way back, half of force times distance (eV); atoms in the order of the SMILES, hydrogens last

**COOC(C)C**

| atom | x (Å) | y (Å) | z (Å) | x0 (Å) | y0 (Å) | z0 (Å) | Fx (eV/Å) | Fy (eV/Å) | Fz (eV/Å) | work (eV) |
| --- | --- | --- | --- | --- | --- | --- | --- | --- | --- | --- |
| C1 | 1.995 | 1.644 | -0.030 | 1.936 | 1.637 | 0.004 | -1.687 | 0.601 | -0.419 | 0.041 |
| O2 | 0.704 | 1.478 | -0.578 | 0.640 | 1.535 | -0.544 | -0.734 | 0.604 | -1.458 | 0.016 |
| O3 | -0.140 | 0.845 | 0.404 | -0.148 | 0.852 | 0.472 | -0.200 | 0.175 | 0.584 | 0.021 |
| C4 | -0.920 | -0.163 | -0.272 | -0.844 | -0.194 | -0.204 | 4.309 | -3.458 | 5.407 | 0.401 |
| C5 | 0.087 | -1.334 | -0.590 | 0.104 | -1.280 | -0.673 | -0.336 | 2.728 | -4.694 | 0.266 |
| C6 | -1.844 | -0.727 | 0.855 | -1.848 | -0.695 | 0.812 | -3.064 | 3.780 | -5.580 | 0.187 |
| H7 | 2.542 | 2.235 | -0.737 | 2.504 | 2.207 | -0.728 | 0.209 | 0.127 | -0.528 | -0.008 |
| H8 | 1.873 | 2.230 | 0.853 | 1.914 | 2.173 | 0.952 | 0.440 | -0.035 | 1.033 | 0.061 |
| H9 | 2.360 | 0.670 | 0.042 | 2.383 | 0.653 | 0.144 | 1.340 | -1.306 | 0.838 | 0.069 |
| H10 | -1.386 | 0.278 | -1.044 | -1.362 | 0.249 | -1.058 | -1.829 | 1.054 | -2.876 | -0.017 |
| H11 | 0.625 | -1.778 | 0.169 | 0.608 | -1.730 | 0.182 | 0.603 | -0.630 | 1.940 | -0.008 |
| H12 | -0.335 | -2.037 | -1.266 | -0.448 | -2.058 | -1.199 | -1.178 | -1.284 | 0.177 | 0.086 |
| H13 | 0.828 | -1.011 | -1.404 | 0.849 | -0.872 | -1.352 | -0.382 | 0.394 | 1.514 | 0.063 |
| H14 | -2.390 | -1.513 | 0.354 | -2.437 | -1.502 | 0.379 | -0.565 | -0.120 | 0.074 | 0.014 |
| H15 | -2.518 | 0.106 | 1.156 | -2.519 | 0.104 | 1.119 | 0.025 | -0.704 | -0.274 | 0.006 |
| H16 | -1.489 | -1.085 | 1.684 | -1.334 | -1.079 | 1.693 | 3.049 | -1.923 | 4.265 | 0.250 |

Sum of the work: 1.446 eV. Energy above the relaxed shape: 1.422 eV

**O=C(/C=C/[C@@H](O)S)OC(F)(F)F**

| atom | x (Å) | y (Å) | z (Å) | x0 (Å) | y0 (Å) | z0 (Å) | Fx (eV/Å) | Fy (eV/Å) | Fz (eV/Å) | work (eV) |
| --- | --- | --- | --- | --- | --- | --- | --- | --- | --- | --- |
| O1 | 0.093 | 0.637 | 2.083 | 0.093 | 0.637 | 2.083 | 0.003 | 0.005 | -0.010 | 0.000 |
| C2 | 0.522 | 0.703 | 0.971 | 0.522 | 0.703 | 0.971 | -0.009 | 0.000 | 0.033 | 0.000 |
| C3 | -0.059 | 0.131 | -0.253 | -0.059 | 0.131 | -0.253 | -0.016 | -0.009 | -0.033 | 0.000 |
| C4 | -1.205 | -0.548 | -0.170 | -1.205 | -0.548 | -0.170 | 0.052 | 0.012 | 0.008 | 0.000 |
| C5 | -1.872 | -1.187 | -1.335 | -1.872 | -1.187 | -1.335 | -0.086 | -0.074 | -0.101 | 0.000 |
| O6 | -1.210 | -0.821 | -2.514 | -1.210 | -0.821 | -2.514 | -1.117 | -1.920 | -2.607 | 0.000 |
| S7 | -1.962 | -2.994 | -1.095 | -1.962 | -2.994 | -1.095 | -0.005 | -0.012 | 0.015 | 0.000 |
| O8 | 1.697 | 1.365 | 0.644 | 1.697 | 1.365 | 0.644 | 0.024 | 0.011 | -0.002 | 0.000 |
| C9 | 2.395 | 1.972 | 1.653 | 2.395 | 1.972 | 1.653 | 0.011 | -0.032 | -0.005 | 0.000 |
| F10 | 2.792 | 1.110 | 2.573 | 2.792 | 1.110 | 2.573 | -0.002 | 0.007 | -0.010 | 0.000 |
| F11 | 3.464 | 2.516 | 1.098 | 3.464 | 2.516 | 1.098 | -0.010 | 0.001 | 0.001 | 0.000 |
| F12 | 1.693 | 2.927 | 2.238 | 1.693 | 2.927 | 2.238 | -0.010 | 0.013 | 0.008 | 0.000 |
| H13 | 0.454 | 0.281 | -1.190 | 0.454 | 0.281 | -1.190 | -0.005 | 0.001 | 0.014 | 0.000 |
| H14 | -1.687 | -0.672 | 0.791 | -1.687 | -0.672 | 0.791 | -0.003 | 0.005 | 0.000 | 0.000 |
| H15 | -2.926 | -0.889 | -1.354 | -2.926 | -0.889 | -1.354 | 0.005 | -0.004 | 0.007 | 0.000 |
| H16 | -1.575 | -1.431 | -3.294 | -1.543 | -1.376 | -3.223 | 1.167 | 1.997 | 2.678 | 0.169 |
| H17 | -0.645 | -3.157 | -0.915 | -0.645 | -3.157 | -0.915 | 0.000 | 0.000 | 0.004 | 0.000 |

Sum of the work: 0.169 eV. Energy above the relaxed shape: 0.188 eV

**C=C(C)c1cccc(/C=C/B(O)O)c1**

| atom | x (Å) | y (Å) | z (Å) | x0 (Å) | y0 (Å) | z0 (Å) | Fx (eV/Å) | Fy (eV/Å) | Fz (eV/Å) | work (eV) |
| --- | --- | --- | --- | --- | --- | --- | --- | --- | --- | --- |
| C1 | -3.788 | -0.196 | 1.596 | -3.788 | -0.196 | 1.596 | -0.011 | 0.011 | 0.011 | 0.000 |
| C2 | -2.511 | 0.185 | 1.462 | -2.511 | 0.185 | 1.462 | 0.026 | -0.019 | -0.012 | 0.000 |
| C3 | -2.044 | 1.503 | 2.013 | -2.044 | 1.503 | 2.013 | 0.028 | -0.004 | -0.002 | 0.000 |
| C4 | -1.518 | -0.656 | 0.752 | -1.518 | -0.656 | 0.752 | -0.017 | 0.041 | 0.020 | 0.000 |
| C5 | -1.681 | -2.045 | 0.652 | -1.681 | -2.045 | 0.652 | 0.004 | -0.029 | -0.014 | 0.000 |
| C6 | -0.759 | -2.817 | -0.037 | -0.759 | -2.817 | -0.037 | -0.009 | 0.023 | 0.017 | 0.000 |
| C7 | 0.350 | -2.221 | -0.629 | 0.350 | -2.221 | -0.629 | -0.004 | 0.012 | -0.009 | 0.000 |
| C8 | 0.552 | -0.845 | -0.525 | 0.552 | -0.845 | -0.525 | -0.009 | -0.024 | 0.007 | 0.000 |
| C9 | 1.744 | -0.257 | -1.145 | 1.744 | -0.257 | -1.145 | 0.023 | -0.024 | -0.017 | 0.000 |
| C10 | 2.158 | 1.020 | -1.067 | 2.158 | 1.020 | -1.067 | 0.143 | -0.133 | -0.136 | 0.000 |
| B11 | 3.447 | 1.511 | -1.772 | 3.447 | 1.511 | -1.772 | 0.962 | -0.323 | -0.700 | 0.000 |
| O12 | 4.251 | 0.639 | -2.522 | 4.188 | 0.610 | -2.490 | -5.273 | -1.644 | 2.943 | 0.237 |
| O13 | 3.780 | 2.832 | -1.637 | 3.780 | 2.832 | -1.637 | -0.106 | 0.038 | 0.077 | 0.000 |
| C14 | -0.390 | -0.080 | 0.172 | -0.390 | -0.080 | 0.172 | 0.007 | 0.034 | -0.004 | 0.000 |
| H15 | -4.160 | -1.114 | 1.167 | -4.160 | -1.114 | 1.167 | -0.006 | -0.010 | -0.006 | 0.000 |
| H16 | -4.495 | 0.425 | 2.128 | -4.495 | 0.425 | 2.128 | 0.004 | -0.004 | -0.003 | 0.000 |
| H17 | -1.147 | 1.381 | 2.621 | -1.147 | 1.381 | 2.621 | -0.011 | -0.004 | -0.002 | 0.000 |
| H18 | -2.822 | 1.958 | 2.622 | -2.822 | 1.958 | 2.622 | -0.012 | 0.006 | 0.004 | 0.000 |
| H19 | -1.798 | 2.199 | 1.210 | -1.798 | 2.199 | 1.210 | -0.003 | 0.007 | 0.001 | 0.000 |
| H20 | -2.524 | -2.520 | 1.133 | -2.524 | -2.520 | 1.133 | 0.005 | 0.005 | -0.003 | 0.000 |
| H21 | -0.898 | -3.886 | -0.103 | -0.898 | -3.886 | -0.103 | 0.004 | -0.014 | -0.004 | 0.000 |
| H22 | 1.071 | -2.824 | -1.165 | 1.071 | -2.824 | -1.165 | 0.005 | -0.003 | 0.001 | 0.000 |
| H23 | 2.350 | -0.952 | -1.720 | 2.350 | -0.952 | -1.720 | 0.002 | 0.006 | 0.004 | 0.000 |
| H24 | 1.579 | 1.734 | -0.493 | 1.579 | 1.734 | -0.493 | 0.027 | 0.024 | -0.015 | 0.000 |
| H25 | 4.976 | 0.966 | -2.899 | 4.976 | 0.966 | -2.899 | 4.257 | 2.089 | -2.172 | 0.000 |
| H26 | 4.582 | 3.099 | -2.086 | 4.582 | 3.099 | -2.086 | -0.030 | -0.035 | 0.012 | 0.000 |
| H27 | -0.243 | 0.989 | 0.245 | -0.243 | 0.989 | 0.245 | -0.005 | -0.027 | 0.003 | 0.000 |

Sum of the work: 0.237 eV. Energy above the relaxed shape: 0.220 eV

**N=C(Cc1cccs1)c1ccncc1**

| atom | x (Å) | y (Å) | z (Å) | x0 (Å) | y0 (Å) | z0 (Å) | Fx (eV/Å) | Fy (eV/Å) | Fz (eV/Å) | work (eV) |
| --- | --- | --- | --- | --- | --- | --- | --- | --- | --- | --- |
| N1 | -2.343 | -0.186 | -0.896 | -2.451 | -0.116 | -1.048 | 1.010 | -0.927 | -4.434 | 0.250 |
| C2 | -1.422 | 0.488 | -0.422 | -1.417 | 0.400 | -0.504 | 2.495 | -1.908 | -2.472 | 0.192 |
| C3 | -1.367 | 0.810 | 0.998 | -1.359 | 0.824 | 0.946 | -3.583 | 3.342 | -4.987 | 0.139 |
| C4 | -0.708 | -0.049 | 1.711 | -0.546 | -0.136 | 1.769 | 7.645 | -10.440 | 7.140 | 1.280 |
| C5 | -0.525 | -1.511 | 1.656 | -0.405 | -1.484 | 1.600 | 0.909 | 4.702 | 1.038 | 0.089 |
| C6 | 0.437 | -1.988 | 2.633 | 0.439 | -2.080 | 2.579 | -0.887 | -4.378 | -2.725 | 0.274 |
| C7 | 0.928 | -1.158 | 3.512 | 0.927 | -1.168 | 3.471 | 2.191 | 4.070 | 3.025 | -0.083 |
| S8 | 0.432 | 0.522 | 3.056 | 0.362 | 0.410 | 3.123 | -1.310 | -1.554 | -0.430 | 0.118 |
| C9 | -0.281 | 0.456 | -1.396 | -0.197 | 0.574 | -1.339 | 5.204 | 4.630 | 6.337 | 0.672 |
| C10 | -0.203 | 0.495 | -2.697 | -0.239 | 0.297 | -2.705 | -10.685 | -5.565 | -3.876 | 0.759 |
| C11 | 0.778 | 0.419 | -3.475 | 0.910 | 0.469 | -3.461 | 9.917 | 2.704 | 0.621 | 0.726 |
| N12 | 2.098 | 0.802 | -2.837 | 2.079 | 0.888 | -2.962 | 0.347 | -0.409 | -4.710 | 0.273 |
| C13 | 2.200 | 1.296 | -1.632 | 2.110 | 1.148 | -1.656 | -8.480 | -3.757 | -3.207 | 0.698 |
| C14 | 0.997 | 1.005 | -0.969 | 1.014 | 1.014 | -0.810 | -2.220 | 1.759 | 7.160 | 0.558 |
| H15 | -3.153 | -0.143 | -0.457 | -3.214 | -0.177 | -0.376 | -4.629 | -0.242 | 3.181 | 0.274 |
| H16 | -0.878 | 1.670 | 1.120 | -0.937 | 1.828 | 1.021 | 0.743 | 4.279 | 0.615 | 0.286 |
| H17 | -2.369 | 0.723 | 1.228 | -2.381 | 0.877 | 1.329 | -2.376 | 1.068 | 1.089 | 0.151 |
| H18 | -0.852 | -2.020 | 0.791 | -0.881 | -2.028 | 0.797 | -0.467 | -0.855 | -0.471 | 0.009 |
| H19 | 0.811 | -3.067 | 2.522 | 0.675 | -3.130 | 2.616 | -0.832 | 1.595 | 0.559 | 0.033 |
| H20 | 1.673 | -1.209 | 4.458 | 1.583 | -1.339 | 4.308 | -1.920 | -0.252 | -2.729 | 0.307 |
| H21 | -1.115 | -0.167 | -3.237 | -1.159 | -0.046 | -3.155 | 1.308 | 2.400 | 1.126 | 0.163 |
| H22 | 0.829 | 0.230 | -4.504 | 0.898 | 0.260 | -4.524 | 0.094 | -0.344 | -0.930 | 0.007 |
| H23 | 2.972 | 1.393 | -1.063 | 3.061 | 1.482 | -1.259 | 5.324 | 1.277 | 2.432 | 0.055 |
| H24 | 0.999 | 1.357 | 0.268 | 1.130 | 1.232 | 0.241 | 0.197 | -1.196 | -3.353 | 0.133 |

Sum of the work: 7.365 eV. Energy above the relaxed shape: 7.803 eV